**Vibrations, computed (isolated molecules, harmonic)**

C[Si](C)(C)/C(=N/O)c1cncc(CC(=O)[C@@H]2CCNC2)n1, C14H22N4O2Si:

Harmonic vibrations (cm^-1): 12, 19, 23, 34, 51, 64, 73, 79, 103, 134, 148, 155, 160, 168, 183, 199, 200, 206, 225, 243, 269, 291, 294, 303, 340, 396, 405, 432, 468, 498, 543, 557, 583, 612, 639, 640, 668, 683, 687, 706, 707, 755, 774, 776, 784, 800, 855, 858, 864, 866, 870, 900, 926, 933, 936, 948, 957, 965, 977, 1022, 1032, 1035, 1061, 1072, 1116, 1138, 1178, 1187, 1196, 1226, 1241, 1270, 1276, 1279, 1286, 1294, 1303, 1308, 1320, 1341, 1348, 1361, 1363, 1397, 1446, 1453, 1457, 1459, 1461, 1467, 1469, 1470, 1474, 1479, 1492, 1501, 1514, 1576, 1611, 1639, 1768, 3029, 3029, 3030, 3032, 3051, 3061, 3063, 3075, 3106, 3107, 3113, 3114, 3119, 3127, 3128, 3129, 3134, 3135, 3180, 3244, 3497, 3832
Zero-point energy: 221.1 kcal/mol
Entropy at 298.15 K (vibrations below 60 cm^-1 counted as 60): 673.9 J/(mol K)
Rotational constants (GHz): 0.373, 0.195, 0.154

CO[C@@H](C)C[C@@](O)(n1nnc(F)n1)C(C)(C)C, C10H19FN4O2:

Harmonic vibrations (cm^-1): 17, 22, 39, 63, 91, 118, 140, 186, 194, 218, 225, 245, 253, 262, 273, 296, 314, 317, 326, 355, 377, 398, 409, 417, 464, 481, 519, 551, 587, 658, 680, 724, 749, 759, 813, 828, 896, 938, 948, 957, 958, 969, 1027, 1042, 1048, 1055, 1086, 1103, 1122, 1144, 1183, 1189, 1198, 1228, 1235, 1261, 1266, 1271, 1284, 1320, 1338, 1347, 1392, 1400, 1409, 1411, 1418, 1435, 1455, 1462, 1474, 1489, 1493, 1496, 1496, 1498, 1503, 1512, 1514, 1516, 1519, 1532, 1588, 3018, 3024, 3041, 3041, 3045, 3046, 3075, 3089, 3108, 3111, 3115, 3126, 3131, 3135, 3138, 3140, 3144, 3149, 3625
Zero-point energy: 190.3 kcal/mol
Entropy at 298.15 K (vibrations below 60 cm^-1 counted as 60): 564.0 J/(mol K)
Rotational constants (GHz): 0.495, 0.469, 0.311

Cc1nc([P@@](C)CN(C)C(C)C)no1, C9H18N3OP:

Harmonic vibrations (cm^-1): 29, 35, 44, 66, 71, 85, 122, 149, 178, 198, 210, 220, 249, 255, 278, 284, 327, 350, 360, 395, 427, 459, 479, 554, 659, 700, 711, 732, 765, 790, 841, 884, 898, 911, 927, 948, 956, 992, 1002, 1018, 1060, 1075, 1092, 1142, 1160, 1176, 1199, 1252, 1265, 1290, 1316, 1328, 1334, 1362, 1397, 1402, 1416, 1420, 1454, 1467, 1472, 1477, 1485, 1489, 1491, 1494, 1494, 1504, 1514, 1520, 1522, 1625, 2967, 2978, 3030, 3036, 3037, 3040, 3066, 3074, 3086, 3110, 3115, 3116, 3126, 3129, 3136, 3139, 3145, 3177
Zero-point energy: 169.8 kcal/mol
Entropy at 298.15 K (vibrations below 60 cm^-1 counted as 60): 552.1 J/(mol K)
Rotational constants (GHz): 1.522, 0.262, 0.245

O=[N+]([O-])c1ccc(CC#CC(F)F)cc1, C10H7F2NO2:

Harmonic vibrations (cm^-1): 4, 12, 36, 54, 95, 126, 134, 202, 276, 298, 330, 335, 417, 426, 465, 511, 531, 553, 623, 641, 665, 697, 750, 806, 850, 856, 866, 874, 951, 989, 1000, 1036, 1092, 1105, 1124, 1135, 1190, 1202, 1216, 1238, 1308, 1342, 1359, 1381, 1387, 1414, 1449, 1471, 1537, 1587, 1652, 1657, 2331, 3041, 3087, 3111, 3186, 3199, 3236, 3236
Zero-point energy: 96.7 kcal/mol
Entropy at 298.15 K (vibrations below 60 cm^-1 counted as 60): 492.2 J/(mol K)
Rotational constants (GHz): 1.549, 0.205, 0.184